Geometry (calculated, gas phase, Å, at the energy minimum)

35
C12H14BrCl2N5S
Br -3.2116 -2.5709 -1.7421
H 0.8703 2.4992 -1.8316
C 0.8317 -0.7126 3.1068
C -0.2712 0.2841 1.2003
H -1.2397 1.3005 -0.4170
C -0.2505 0.1102 -4.2949
H 0.1469 -2.1221 4.5663
H 0.2507 2.6051 -0.1808
Cl -0.5012 -2.4209 -0.4237
N 2.0888 -0.2148 1.2334
C -0.3238 -0.2081 2.4821
H -2.7078 -1.0970 0.7672
C -1.2456 -0.6697 -2.3193
C -1.5003 0.6904 0.4385
C -1.7734 -1.3842 -1.1126
H 0.3097 0.2987 -5.1966
H -3.2681 -0.0223 -0.5116
H -2.1315 1.2926 1.0936
N -1.0992 0.9689 -3.8083
N 1.9872 -0.7356 2.4600
H 2.4843 -0.7481 -1.2919
H 3.3240 0.7499 -0.8775
H 1.8277 -1.5785 4.7510
S -0.0756 -1.3335 -3.3910
C 1.0695 2.2387 -0.7929
N 1.2037 0.7869 -0.6751
C 0.8198 -1.2681 4.4938
C 2.4216 0.3357 -1.3352
C -2.3824 -0.4654 -0.0579
Cl -1.8293 -0.2860 3.3337
H 2.3686 0.6542 -2.3760
H 1.9867 2.7427 -0.4670
C 1.0276 0.2960 0.6291
H 0.4741 -0.5218 5.2084
N -1.6815 0.5059 -2.6612

Structure: Cc1nnc(N(C)C)c(CC[C@@](Cl)(Br)c2nncs2)c1Cl

42
C15H22Br2O3
H 1.1644 -2.3258 -1.5565
O 0.7916 -0.8496 0.2429
C 4.4072 0.0815 -2.7501
H -4.2986 2.1803 0.9600
H -3.7120 0.2671 -1.4578
H -0.1775 2.3430 2.1794
C 2.1071 -2.4039 -1.0100
C 0.6159 -0.0184 1.2738
H 2.5130 0.8148 -0.5287
H 4.5311 -0.2827 -3.7697
C -2.2890 2.4536 1.6800
H -1.7773 -1.2661 0.5149
Br -0.1838 2.6586 -0.2565
C -3.2547 0.3044 0.7063
C -0.8771 1.9519 1.4479
C 3.2380 -2.1033 -1.9793
H -2.3109 3.5402 1.6129
C -3.8405 -0.2877 1.9796
H 2.1659 -3.3935 -0.5660
Br 4.9289 -2.7748 -1.2349
O -5.0088 -0.8943 -0.4530
H 3.1509 -2.6060 -2.9369
H -3.0702 2.2081 -0.2979
H -1.0930 0.1260 2.4562
H -3.2839 0.0261 2.8614
C 3.0045 -0.1525 -0.6137
H 2.5667 -1.5831 0.9741
H 5.3276 -0.1179 -2.2038
H -2.5544 2.1893 2.7077
H -3.8283 -1.3755 1.9345
C 3.2279 -0.5798 -2.0666
C 2.1585 -1.2680 0.0180
C -1.8136 -0.1782 0.4511
H 2.3174 -0.3510 -2.6342
C -3.2917 1.8427 0.7085
C -4.0631 -0.1480 -0.4917
H 4.2620 1.1604 -2.7912
C -0.8242 0.4279 1.4380
H -1.5090 0.0938 -0.5620
H -4.8767 0.0239 2.1020
H 3.9610 -0.0848 -0.0958
O 1.4987 0.3513 2.0069

Structure: C[C@@H]1C[C@@H](OC(=O)[C@@H]2C[C@](C)(C=O)CC[C@@H]2Br)C[C@@H]1Br

42
C15H22Br2O3
H -1.5341 -2.4896 -0.4190
H 4.2038 3.6273 2.0259
C -3.3201 0.0245 0.8750
Br -1.1037 1.1745 2.2525
H 4.8508 2.0823 2.5875
C -3.6807 -2.5591 -2.0087
H -3.1622 -2.7090 -2.9570
H -2.5889 -0.2222 -3.1005
H -3.8670 0.1170 1.8124
C -3.1382 -1.3340 -1.2658
H -4.9536 -0.8349 -0.2291
C -1.8622 -0.2669 1.1641
H -3.9420 -2.0219 0.5887
H -1.0912 -1.6435 -1.8942
C 2.9324 0.4292 1.3811
C 3.9390 2.6044 2.2907
H -4.7453 -2.4472 -2.2126
C -1.6538 -1.5486 -0.9609
H -3.5360 -3.4517 -1.4005
H 2.7845 1.2023 -1.6856
H 2.3663 2.4240 0.8344
C -3.2771 -0.1743 -2.2321
O 0.6927 -1.7134 0.8953
H 3.8025 -0.0860 1.7977
C 4.1585 1.7543 -0.1084
C -1.0532 -0.4177 -0.1152
Br 4.4600 3.4339 -1.0404
C -3.9231 -1.0884 0.0191
H 4.1709 0.1236 -1.5607
H -1.0706 0.5247 -0.6656
C 0.3789 -0.7654 0.2187
H 3.2735 2.6371 3.1523
H 2.8288 -1.2031 -0.0782
C 3.4609 0.7145 -0.9868
H 2.0995 0.2857 2.0662
H 5.1546 1.4251 0.1842
C 3.2792 1.8965 1.1261
H -3.4020 0.9790 0.3544
C 2.6375 -0.1363 -0.0074
O 1.2448 0.0874 -0.3394
O -4.0745 0.7244 -2.1344
H -1.7398 -1.1589 1.7763

Structure: C[C@@H]1C[C@@H](OC(=O)[C@H]2C[C@](C)(C=O)CC[C@@H]2Br)C[C@H]1Br

13
C3H8BBr
C -0.6240 0.7732 0.4959
H -1.4720 -1.1586 -0.0141
H -0.3514 1.3283 1.4054
H 2.5254 -0.3338 -1.0693
H -1.4012 1.3914 0.0391
H 1.0632 1.8749 -0.7984
H 1.3133 -1.3740 -0.2418
C -1.1770 -0.5980 0.8730
H -0.4351 -1.1932 1.4060
C 1.4912 -0.4434 -0.7679
Br 0.4556 -0.5794 -2.4538
H -2.0506 -0.5150 1.5179
B 0.6627 0.8278 -0.3919

Structure: CCBCBr

36
C11H21BrN2O
H -1.4401 -2.6219 2.8004
C 1.8621 2.0302 -1.3650
C -0.8704 -2.3447 0.7805
O 0.1276 -1.7891 0.0054
C -0.5881 0.2288 1.9522
H 1.0743 -0.9606 2.5726
C -0.0098 -0.9822 2.6936
N -1.9007 -1.2515 -1.9498
C -0.5354 -2.3531 2.2532
C 0.9761 2.8037 -0.3836
H 1.6021 3.1710 0.4330
C 0.1254 0.5822 0.6333
H -1.8346 -1.8769 0.5934
H -2.1207 -0.1056 -0.3480
C -0.2051 2.0205 0.1933
H 2.3919 2.7533 -1.9868
H 1.8886 -0.6778 -1.1887
H 0.2082 -3.1223 2.4556
H 1.7050 0.8806 -3.1682
H -0.4704 1.0990 2.5995
H -0.5870 2.5737 1.0533
H -1.4972 -2.1591 -1.7338
H 0.6659 -1.0768 -2.3685
H 1.1958 0.5241 0.8564
H -1.6123 -0.9992 -2.8843
H -1.6692 0.1216 1.8087
H 0.5764 3.6889 -0.8822
C 1.1246 1.0299 -2.2566
H -0.2050 -0.8718 3.7608
H -1.0133 1.9937 -0.5355
H 2.6360 1.4876 -0.8162
H 0.1565 1.4309 -2.5668
C -0.1061 -0.4312 -0.5088
Br -1.1708 -4.1981 0.1675
N -1.4210 -0.2565 -1.0586
C 0.9406 -0.3412 -1.6115

Structure: NN[C@@]12CCCCC[C@H]1CCC[C@H](Br)O2